Geometry (calculated, gas phase, Å, at the energy minimum):

**NC(=O)[C@H]1C[C@@H](Cl)CO1, C5H8ClNO2**

17
NC(=O)[C@H]1C[C@@H](Cl)CO1 C5H8ClNO2
H -1.117 1.644 1.591
O 1.448 -0.951 -2.081
C 0.170 -1.234 0.564
C -1.108 0.615 1.244
H 0.129 -0.521 2.644
C 0.667 -0.119 -1.660
C -0.413 -0.525 -0.662
H -0.488 -2.044 0.881
Cl 1.581 0.911 1.485
H 0.050 1.813 -1.550
H 1.158 -1.637 0.368
H -1.984 0.088 1.638
H -1.098 -1.178 -1.206
C 0.143 -0.147 1.626
O -1.133 0.613 -0.178
H 1.367 1.503 -2.648
N 0.628 1.169 -2.057

Rotational constants (GHz): 1.985, 1.178, 1.037

**NC(=O)[C@H]1C[C@@H](F)CO1, C5H8FNO2**

17
NC(=O)[C@H]1C[C@@H](F)CO1 C5H8FNO2
F 1.639 0.988 -0.603
H -1.464 0.653 -1.624
C -0.710 0.804 -0.853
N 0.362 -0.251 2.364
H -1.924 -0.549 0.354
C 0.664 -1.070 -1.223
O -0.045 -1.317 -0.011
H -0.755 1.831 -0.503
H 0.660 0.141 3.237
C -0.893 -0.203 0.286
C 0.648 0.427 -1.403
H 0.829 0.749 -2.426
C -0.559 0.414 1.641
H 0.861 -1.010 1.939
H 1.673 -1.465 -1.127
H 0.159 -1.557 -2.062
O -1.142 1.415 2.013

Rotational constants (GHz): 2.636, 1.351, 1.273